Bond strengths, computed (isolated molecules, 298.15 K, some bonds left out, ±2 kJ/mol)

CS(=O)C(N)(O)CC1CCC1:

| bond | radicals formed | bond dissociation enthalpy (kJ/mol) |
| --- | --- | --- |
| C-S | methyl radical ([CH3]) + NC(O)(CC1CCC1)[S]=O | 236 |
| C-S | C[S]=O + N[C](O)CC1CCC1 | 226 |
| C-N | CS(=O)[C](O)CC1CCC1 + amino radical ([NH2]) | 362 |
| C-O | CS(=O)[C](N)CC1CCC1 + hydroxyl radical ([OH]) | 394 |
| C-C | CS(=O)[C](N)O + [CH2]C1CCC1 | 354 |
| C-C | [CH2]C(N)(O)S(C)=O + [CH]1CCC1 | 374 |
| C-H | [CH2]S(=O)C(N)(O)CC1CCC1 + hydrogen atom ([H]) | 422 |
| C-H | CS(=O)C(N)(O)[CH]C1CCC1 + hydrogen atom ([H]) | 404 |
| C-H | CS(=O)C(N)(O)C[C]1CCC1 + hydrogen atom ([H]) | 410 |
| C-H | CS(=O)C(N)(O)CC1[CH]CC1 + hydrogen atom ([H]) | 423 |
| C-H | CS(=O)C(N)(O)CC1C[CH]C1 + hydrogen atom ([H]) | 420 |

CS(=O)CC(N)O:

| bond | radicals formed | bond dissociation enthalpy (kJ/mol) |
| --- | --- | --- |
| C-S | methyl radical ([CH3]) + NC(O)C[S]=O | 233 |
| C-S | C[S]=O + [CH2]C(N)O | 241 |
| C-C | [CH2]S(C)=O + N[CH]O | 374 |
| C-N | CS(=O)C[CH]O + amino radical ([NH2]) | 357 |
| C-O | CS(=O)C[CH]N + hydroxyl radical ([OH]) | 384 |
| C-H | [CH2]S(=O)CC(N)O + hydrogen atom ([H]) | 423 |
| C-H | CS(=O)[CH]C(N)O + hydrogen atom ([H]) | 417 |
| C-H | CS(=O)C[C](N)O + hydrogen atom ([H]) | 383 |
| N-H | CS(=O)CC([NH])O + hydrogen atom ([H]) | 428 |
| O-H | CS(=O)CC(N)[O] + hydrogen atom ([H]) | 461 |